**Conformers (calculated, isolated molecules, atoms numbered as in the SMILES, hydrogens last, ±0.1 kcal/mol)**

C=CC=C=CCc1ccncc1:

conformer: shape | energy above the lowest (kcal/mol)
1: C1-C2-C3-C4 -180°; C4-C5-C6-C7 115°; C5-C6-C7-C8 105° | 0.00
2: C1-C2-C3-C4 179°; C4-C5-C6-C7 119°; C5-C6-C7-C8 103° | 0.11
3: C1-C2-C3-C4 -5°; C4-C5-C6-C7 110°; C5-C6-C7-C8 108° | 1.90

C=CCC=C=CC1CC1:

1: C1-C2-C3-C4 -116°; C2-C3-C4-C5 -116°; C5-C6-C7-C8 145° | 0.00
2: C1-C2-C3-C4 116°; C2-C3-C4-C5 117°; C5-C6-C7-C8 79° | 0.16
3: C1-C2-C3-C4 9°; C2-C3-C4-C5 -117°; C5-C6-C7-C8 -11° | 0.35
4: C1-C2-C3-C4 -9°; C2-C3-C4-C5 116°; C5-C6-C7-C8 -10° | 0.35

C=CCC=C=CCC1CCC1:

1: C1-C2-C3-C4 116°; C2-C3-C4-C5 115°; C5-C6-C7-C8 117°; C6-C7-C8-C9 170° | 0.00
2: C1-C2-C3-C4 -10°; C2-C3-C4-C5 115°; C5-C6-C7-C8 117°; C6-C7-C8-C9 170° | 0.05
3: C1-C2-C3-C4 -11°; C2-C3-C4-C5 113°; C5-C6-C7-C8 109°; C6-C7-C8-C9 -74° | 0.10
4: C1-C2-C3-C4 118°; C2-C3-C4-C5 115°; C5-C6-C7-C8 108°; C6-C7-C8-C9 -73° | 0.15
5: C1-C2-C3-C4 10°; C2-C3-C4-C5 -117°; C5-C6-C7-C8 -116°; C6-C7-C8-C9 -65° | 0.17